Electron affinities of radicals, computed (isolated molecules, 298.15 K, ±1.9 kJ/mol)

radical           anion              electron affinity (kJ/mol)
[CH2]C(=O)CC#CCS  [CH2-]C(=O)CC#CCS  199.3
CC(=O)[CH]C#CCS   CC(=O)[CH-]C#CCS   203.9
CC(=O)CC#CC[S]    CC(=O)CC#CC[S-]    243.8